Bonds broken and formed, calculated (isolated molecules, 298.15 K, bond dissociation enthalpies in kJ/mol, ±3 kJ/mol)

CC(C)c1ccc(F)cc1 + N (ammonia) -> NF + CC(C)c1ccccc1 (isopropylbenzene): ΔH 215 kJ/mol
  broken: F-C in CC(C)c1ccc(F)cc1 530, N-H in N (ammonia) 449
  formed: F-N in NF 292, C-H in CC(C)c1ccccc1 (isopropylbenzene) 472

CCc1ccc(-c2ccccc2)cc1 + OO (hydrogen peroxide) -> Oc1ccc(-c2ccccc2)cc1 + CCO (ethanol): ΔH -221 kJ/mol
  broken: C-C in CCc1ccc(-c2ccccc2)cc1 429, O-O in OO (hydrogen peroxide) 210
  formed: C-O in Oc1ccc(-c2ccccc2)cc1 467, C-O in CCO (ethanol) 393

CN(C)c1ccc(Cc2ccccc2)cc1 + F (hydrogen fluoride) -> Fc1ccccc1 (fluorobenzene) + Cc1ccc(N(C)C)cc1: ΔH 45 kJ/mol
  broken: C-C in CN(C)c1ccc(Cc2ccccc2)cc1 374, F-H in F (hydrogen fluoride) 570
  formed: C-F in Fc1ccccc1 (fluorobenzene) 530, C-H in Cc1ccc(N(C)C)cc1 369